Enthalpies of isomers (calculated, isolated molecules, 298.15 K)

**C9H9ClO (±0.2 kcal/mol)**

isomer	ΔH relative to the lowest isomer listed (kcal/mol)
O[C@@H]1C[C@@H]1c1ccc(Cl)cc1	0.3
O[C@@H]1C[C@H]1c1ccc(Cl)cc1	0.0

**C14H22N4S (±0.3 kcal/mol)**

isomer	ΔH relative to the lowest isomer listed (kcal/mol)
S[C@@H]1CCNC[C@H](CCc2cnc3c(n2)CCN3)C1	0.8
S[C@@H]1CCNC[C@@H](CCc2cnc3c(n2)CCN3)C1	0.0

**C8H9NO2S (±0.5 kcal/mol)**

isomer	ΔH relative to the lowest isomer listed (kcal/mol)
O=[N+]([O-])CCc1cccc(S)c1	71.0
N=C(CC=O)OCc1cccs1	33.5
CC(=O)NCC(=S)c1ccco1	24.8
N=C(CC(=O)O)Cc1cccs1	10.1
O=C(O)c1cccc(NCS)c1	0.0

**C16H24N2O3 (±0.3 kcal/mol)**

isomer	ΔH relative to the lowest isomer listed (kcal/mol)
CC(C)(C)c1ccoc1NC(=O)[C@@H]1CCC[C@@H](/C=N\O)C1	2.9
CC(C)(C)c1ccoc1NC(=O)[C@@H]1CCC[C@H](/C=N\O)C1	1.5
CC(C)(C)c1ccoc1NC(=O)[C@@H]1CCC[C@@H](/C=N/O)C1	1.4
CC(C)(C)c1ccoc1NC(=O)[C@@H]1CCC[C@H](/C=N/O)C1	0.0

**C8H8BrNO (±0.5 kcal/mol)**

isomer	ΔH relative to the lowest isomer listed (kcal/mol)
Cc1cc(Br)ccc1/C=N/O	45.1
Br[C@@H]1OCCc2cccnc21	16.5
CC(=O)Nc1cccc(Br)c1	0.0

**C13H17NO2 (±0.7 kcal/mol)**

isomer	ΔH relative to the lowest isomer listed (kcal/mol)
C#CCCC(OC)(OC)c1ccc(N)cc1	66.5
C=C[C@@H](CCO)OC/C=C/c1ccncc1	58.6
C=C(C)CC(=O)N(C)COc1ccccc1	28.3
COC(=O)[C@@H]1CCN(Cc2ccccc2)C1	18.2
CC(=O)c1ccccc1[C@@H](O)[C@@H]1CCCN1	18.2
CC(=O)NC[C@@H](CC=O)Cc1ccccc1	6.3
O=C(O)C1CCN(Cc2ccccc2)CC1	3.3
CC(=O)O[C@H]1CC[C@H](c2ccncc2)CC1	0.0